Bond dissociation enthalpies of COCC(=O)c1cccc(Br)c1, computed (isolated molecules, 298.15 K, ±2 kJ/mol)

bond  radicals formed                                  bond dissociation enthalpy (kJ/mol)
C-H   COCC(=O)c1cc[c]c(Br)c1 + hydrogen atom ([H])     477
C-H   COCC(=O)c1[c]c(Br)ccc1 + hydrogen atom ([H])     473
C-H   COCC(=O)c1c[c]cc(Br)c1 + hydrogen atom ([H])     472
C-H   COCC(=O)c1[c]ccc(Br)c1 + hydrogen atom ([H])     471
C-H   [CH2]OCC(=O)c1cccc(Br)c1 + hydrogen atom ([H])   405
C-C   COC[C]=O + Brc1c[c]ccc1                          404
C-H   CO[CH]C(=O)c1cccc(Br)c1 + hydrogen atom ([H])    353
C-O   methyl radical ([CH3]) + [O]CC(=O)c1cccc(Br)c1   351
C-Br  COCC(=O)c1c[c]ccc1 + bromine atom ([Br])         342
C-C   [CH2]OC + O=[C]c1cccc(Br)c1                      330
C-O   methoxy radical (C[O]) + [CH2]C(=O)c1cccc(Br)c1  324